Tautomeric equilibria (calculated, gas phase, 298.15 K, ±1.9 kJ/mol)

tautomer A: tautomer B; ΔH (A to B) (kJ/mol); ΔG (A to B) (kJ/mol)
CC=C(O)CC=C[N+](=O)[O-]: CCC(=O)C=CC[N+](=O)[O-]; -46.8; -49.6
CCC(O)=CC=C=[N+]([O-])O: CCC(=O)C=CC[N+](=O)[O-]; -179.8; -177.7
CC=C(O)CC=C=[N+]([O-])O: CCC(=O)C=CC[N+](=O)[O-]; -206.2; -201.5
CCC(=O)CC=C[N+](=O)[O-]: CCC(=O)C=CC[N+](=O)[O-]; -5.0; -4.0
C=C(O)Oc1cccc(N(C)C)n1: CC(=O)Oc1cccc(N(C)C)n1; -86.1; -91.7
COc1cnc(SC)[nH]1: COc1c[nH]c(SC)n1; -9.3; -10.5
C=CC(CC(=C)O)OCC=Cc1ccc(F)cc1: C=CC(CC(C)=O)OCC=Cc1ccc(F)cc1; -48.3; -50.3
C=CC(C=C(C)O)OCC=Cc1ccc(F)cc1: C=CC(CC(C)=O)OCC=Cc1ccc(F)cc1; -40.2; -41.9